Computed geometry (isolated molecules, Å, at the energy minimum):

30
C10H15F5
C 0.39 2.71 0.80
C -0.92 -0.18 -2.26
C -0.40 -1.45 1.88
C -0.17 0.33 0.09
C -1.00 -1.66 -1.92
C -1.26 -1.87 -0.43
H 0.16 1.58 -1.65
F 2.50 -0.30 1.18
H 0.40 0.99 2.06
H 0.77 3.05 -0.16
C 0.68 1.22 1.02
H -0.68 2.88 0.82
H -2.24 -1.46 -0.17
H -0.69 -0.04 -3.31
H -0.06 -2.15 -2.19
H -1.79 -2.14 -2.50
H -1.90 0.29 -2.08
H -1.20 0.68 0.26
H 0.41 -1.10 2.52
C -0.19 -1.17 0.41
H 1.11 0.11 -1.63
F -0.54 -2.78 2.10
H -1.28 -2.93 -0.19
C 2.17 0.99 0.97
C 0.13 0.52 -1.40
F 2.71 1.34 -0.20
F 2.80 1.70 1.91
F -1.55 -0.86 2.32
H 0.78 -1.61 0.16
H 0.85 3.31 1.58

Structure: C[C@@H]([C@H]1CCCC[C@@H]1C(F)F)C(F)(F)F

36
C17H17NO
H -2.58 -4.25 0.78
C -1.34 3.30 -2.11
C -2.07 2.28 -1.52
C -1.51 -4.14 0.59
O 2.31 0.70 3.12
H 0.23 -1.22 -2.17
C 0.16 -1.15 -0.05
C -0.01 3.09 -2.46
H 2.11 3.32 2.47
H -0.48 -4.00 -1.41
C -0.53 -2.34 0.05
C -1.47 1.04 -1.28
H -0.69 -2.85 3.42
C 2.49 2.62 1.72
H -2.04 0.25 -0.80
H 0.53 -0.69 3.31
H 1.60 -0.40 -1.44
N 1.17 0.68 1.14
C -0.47 -2.39 2.46
H 0.56 3.88 -2.92
H -1.81 4.26 -2.29
C 0.51 -0.52 -1.37
H 1.62 1.69 -2.50
H 0.99 1.25 0.32
C 0.58 1.86 -2.22
C 1.99 1.24 2.08
C 0.21 -1.18 2.41
H 2.18 2.95 0.73
H -2.04 -3.14 -1.37
C -1.17 -3.44 -0.78
C -0.84 -2.95 1.26
C -0.14 0.82 -1.63
H -3.10 2.44 -1.24
H 3.57 2.63 1.79
C 0.51 -0.56 1.18
H -1.02 -5.10 0.73

Structure: CC(=O)Nc1ccc2c(c1Cc1ccccc1)CC2

16
C5H5N3O2S
O 0.96 1.15 2.19
H 2.36 -1.36 0.50
N -1.47 -0.70 0.35
H -3.18 -0.86 -0.91
C -1.47 0.39 -1.59
H -1.73 -1.28 1.12
C 0.88 1.39 -1.37
N 2.30 -0.47 0.97
O 0.43 -1.29 2.35
C -0.24 0.64 -0.92
C -0.28 -0.05 0.28
H -1.76 0.77 -2.55
C -2.20 -0.44 -0.78
S 0.85 -0.14 1.61
H 2.71 0.30 0.46
N 1.83 1.97 -1.70

Structure: N#Cc1cc[nH]c1S(N)(=O)=O

34
C14H19N
C 3.40 0.23 2.76
C 1.32 0.41 1.20
H 3.65 -0.05 3.77
C -3.26 -0.76 -1.60
C -1.24 -0.73 -2.85
H -1.51 -1.18 -4.93
C 0.32 1.49 0.80
C -1.12 -0.22 -0.37
C -3.92 -1.08 -2.78
H 1.37 -1.71 1.54
H 0.63 -1.41 -0.81
H -0.17 -0.61 -2.95
H -0.60 -2.27 0.10
C 2.02 0.77 2.49
H -1.84 -0.15 0.45
N -3.32 -1.23 -3.96
H 3.85 -0.37 1.99
C -0.10 -1.30 0.01
H 3.52 2.06 1.50
H -5.00 -1.22 -2.77
C 0.64 -0.95 1.29
H 0.30 1.09 -1.31
H 2.09 0.36 0.41
C -1.99 -1.06 -3.97
H -1.15 1.91 -0.74
H -3.81 -0.65 -0.68
H -0.08 -0.92 2.12
C -1.88 -0.58 -1.62
H 3.32 2.40 3.28
H 0.82 2.45 0.70
H -0.41 1.60 1.61
H 1.36 0.85 3.34
C 3.20 1.70 2.46
C -0.42 1.14 -0.49

Structure: c1cc([C@H]2CC[C@H](C3CC3)CC2)ccn1